Conformers, computed (gas phase, atoms numbered as in the SMILES, hydrogens last, ±0.4 kJ/mol)

**CC(C)(C)[C@@H]1CC[C@H]1OC(F)F**

conformer: shape | relative energy (kJ/mol)
1: C1-C2-C5-C6 176°; C7-C8-O9-C10 -93°; C8-O9-C10-F11 54° | 0.0
2: C1-C2-C5-C6 -67°; C7-C8-O9-C10 -100°; C8-O9-C10-F11 54° | 0.0
3: C1-C2-C5-C6 56°; C7-C8-O9-C10 -69°; C8-O9-C10-F11 -71° | 6.7
4: C1-C2-C5-C6 -68°; C7-C8-O9-C10 -84°; C8-O9-C10-F11 -172° | 6.7
5: C1-C2-C5-C6 51°; C7-C8-O9-C10 -171°; C8-O9-C10-F11 -60° | 11.9

**CC(C)(C)[C@@H]1CC[C@@]2(C#N)CCC[C@@H](CCc3cnc[nH]3)[C@@H]2O1**

1: C1-C2-C5-C6 71°; C13-C14-C15-C16 -163°; C14-C15-C16-C17 48°; C15-C16-C17-C18 100°; C2 on C5 equatorial; C9 on C8 axial; C11 on C8 equatorial; C14 on C22 equatorial; C7 on C8 equatorial; C9 on C8 axial; C15 on C14 equatorial; O23 on C22 equatorial | 0.0
2: C1-C2-C5-C6 -58°; C13-C14-C15-C16 80°; C14-C15-C16-C17 -61°; C15-C16-C17-C18 117°; C2 on C5 equatorial; C9 on C8 axial; C11 on C8 equatorial; C14 on C22 equatorial; C7 on C8 equatorial; C9 on C8 axial; C15 on C14 equatorial; O23 on C22 equatorial | 9.1
3: C1-C2-C5-C6 -178°; C13-C14-C15-C16 -63°; C14-C15-C16-C17 -175°; C15-C16-C17-C18 -113°; C2 on C5 equatorial; C9 on C8 axial; C11 on C8 equatorial; C14 on C22 equatorial; C7 on C8 equatorial; C9 on C8 axial; C15 on C14 equatorial; O23 on C22 equatorial | 11.8
4: C1-C2-C5-C6 -57°; C13-C14-C15-C16 48°; C14-C15-C16-C17 62°; C15-C16-C17-C18 63°; C2 on C5 equatorial; C9 on C8 axial; C11 on C8 equatorial; C14 on C22 equatorial; C7 on C8 equatorial; C9 on C8 axial; C15 on C14 equatorial; O23 on C22 equatorial | 12.0
5: C1-C2-C5-C6 66°; C13-C14-C15-C16 -149°; C14-C15-C16-C17 -172°; C15-C16-C17-C18 -6°; C2 on C5 equatorial; C9 on C8 axial; C11 on C8 equatorial; C14 on C22 equatorial; C7 on C8 equatorial; C9 on C8 axial; C15 on C14 equatorial; O23 on C22 equatorial | 12.6

**CC(C)(C)[C@@H]1CC[C@@]2(C#N)CCC[C@H](CCc3cnc[nH]3)[C@@H]2O1**

1: C1-C2-C5-C6 -52°; C13-C14-C15-C16 90°; C14-C15-C16-C17 64°; C15-C16-C17-C18 -164°; C2 on C5 equatorial; C9 on C8 axial; C11 on C8 equatorial; C14 on C22 equatorial; C7 on C8 equatorial; C9 on C8 axial; C15 on C14 axial; O23 on C22 equatorial; hydrogen bond N21-H···O23 2.21 Å | 0.0
2: C1-C2-C5-C6 68°; C13-C14-C15-C16 83°; C14-C15-C16-C17 73°; C15-C16-C17-C18 12°; C2 on C5 equatorial; C9 on C8 axial; C11 on C8 equatorial; C14 on C22 equatorial; C7 on C8 equatorial; C9 on C8 axial; C15 on C14 axial; O23 on C22 equatorial | 8.5
3: C1-C2-C5-C6 -175°; C13-C14-C15-C16 85°; C14-C15-C16-C17 -172°; C15-C16-C17-C18 139°; C2 on C5 equatorial; C9 on C8 axial; C11 on C8 equatorial; C14 on C22 equatorial; C7 on C8 equatorial; C9 on C8 axial; C15 on C14 axial; O23 on C22 equatorial | 9.6
4: C1-C2-C5-C6 -57°; C13-C14-C15-C16 85°; C14-C15-C16-C17 -173°; C15-C16-C17-C18 163°; C2 on C5 equatorial; C9 on C8 axial; C11 on C8 equatorial; C14 on C22 equatorial; C7 on C8 equatorial; C9 on C8 axial; C15 on C14 axial; O23 on C22 equatorial | 9.9

**CC(C)(C)[C@@H]1CC[C@]2(C#N)CCC[C@@H](CCc3cnc[nH]3)[C@@H]2O1**

1: C1-C2-C5-C6 -179°; C13-C14-C15-C16 -173°; C14-C15-C16-C17 57°; C15-C16-C17-C18 102°; hydrogen bond N21-H···O23 2.04 Å | 0.0
2: C1-C2-C5-C6 56°; C13-C14-C15-C16 52°; C14-C15-C16-C17 68°; C15-C16-C17-C18 70° | 4.2
3: C1-C2-C5-C6 -69°; C13-C14-C15-C16 -82°; C14-C15-C16-C17 -59°; C15-C16-C17-C18 143° | 6.6
4: C1-C2-C5-C6 57°; C13-C14-C15-C16 64°; C14-C15-C16-C17 82°; C15-C16-C17-C18 -127° | 10.2
5: C1-C2-C5-C6 62°; C13-C14-C15-C16 -175°; C14-C15-C16-C17 178°; C15-C16-C17-C18 -4° | 10.7